Conformers (calculated, isolated molecules, atoms numbered as in the SMILES, hydrogens last, ±0.004 eV):

**CC(C)(C)c1cccc(S(C)(=O)=O)c1**

{"conformer": "1", "shape": "C1-C2-C5-C6 -120°; C8-C9-S10-C11 -88°", "relative_energy_ev": 0.000}
{"conformer": "2", "shape": "C1-C2-C5-C6 -178°; C8-C9-S10-C11 -87°", "relative_energy_ev": 0.001}

**COCN[C@@H](C(=O)O)c1cccs1**

{"conformer": "1", "shape": "C1-O2-C3-N4 -68°; O2-C3-N4-C5 -55°; C3-N4-C5-C6 157°; N4-C5-C6-O7 -15°; C5-C6-O8-H21 177°", "relative_energy_ev": 0.000}
{"conformer": "2", "shape": "C1-O2-C3-N4 -177°; O2-C3-N4-C5 62°; C3-N4-C5-C6 80°; N4-C5-C6-O7 -156°; C5-C6-O8-H21 -5°; hydrogen bond O8-H···N4 1.99 Å", "relative_energy_ev": 0.055}
{"conformer": "3", "shape": "C1-O2-C3-N4 -169°; O2-C3-N4-C5 67°; C3-N4-C5-C6 -90°; N4-C5-C6-O7 -138°; C5-C6-O8-H21 -1°; hydrogen bond O8-H···O2 1.70 Å", "relative_energy_ev": 0.086}
{"conformer": "4", "shape": "C1-O2-C3-N4 67°; O2-C3-N4-C5 74°; C3-N4-C5-C6 68°; N4-C5-C6-O7 24°; C5-C6-O8-H21 -176°", "relative_energy_ev": 0.095}
{"conformer": "5", "shape": "C1-O2-C3-N4 176°; O2-C3-N4-C5 -55°; C3-N4-C5-C6 83°; N4-C5-C6-O7 39°; C5-C6-O8-H21 -177°", "relative_energy_ev": 0.097}

**COC(=O)c1ccc(OC(F)(F)F)nc1**

{"conformer": "1", "shape": "C1-O2-C3-O4 0°; O2-C3-C5-C6 -179°; C7-C8-O9-C10 -180°; C8-O9-C10-F11 62°", "relative_energy_ev": 0.000}
{"conformer": "2", "shape": "C1-O2-C3-O4 0°; O2-C3-C5-C6 0°; C7-C8-O9-C10 179°; C8-O9-C10-F11 -180°", "relative_energy_ev": 0.015}
{"conformer": "3", "shape": "C1-O2-C3-O4 0°; O2-C3-C5-C6 -179°; C7-C8-O9-C10 0°; C8-O9-C10-F11 61°", "relative_energy_ev": 0.076}

**C=C[C@@H](N/C=C/c1ccccc1)OC(F)(F)F**

{"conformer": "1", "shape": "C1-C2-C3-N4 -132°; C2-C3-N4-C5 57°; C3-N4-C5-C6 151°; C5-C6-C7-C8 -12°; C2-C3-O13-C14 147°", "relative_energy_ev": 0.000}
{"conformer": "2", "shape": "C1-C2-C3-N4 -129°; C2-C3-N4-C5 57°; C3-N4-C5-C6 153°; C5-C6-C7-C8 12°; C2-C3-O13-C14 147°", "relative_energy_ev": 0.003}
{"conformer": "3", "shape": "C1-C2-C3-N4 -125°; C2-C3-N4-C5 -171°; C3-N4-C5-C6 -154°; C5-C6-C7-C8 157°; C2-C3-O13-C14 117°", "relative_energy_ev": 0.007}
{"conformer": "4", "shape": "C1-C2-C3-N4 121°; C2-C3-N4-C5 -170°; C3-N4-C5-C6 5°; C5-C6-C7-C8 -21°; C2-C3-O13-C14 87°", "relative_energy_ev": 0.046}
{"conformer": "5", "shape": "C1-C2-C3-N4 127°; C2-C3-N4-C5 -172°; C3-N4-C5-C6 -150°; C5-C6-C7-C8 17°; C2-C3-O13-C14 110°", "relative_energy_ev": 0.046}

**C=C[C@@H](N/C=C\c1ccccc1)OC(F)(F)F**

{"conformer": "1", "shape": "C1-C2-C3-N4 -119°; C2-C3-N4-C5 -172°; C3-N4-C5-C6 -156°; C5-C6-C7-C8 144°; C2-C3-O13-C14 109°", "relative_energy_ev": 0.000}
{"conformer": "2", "shape": "C1-C2-C3-N4 18°; C2-C3-N4-C5 -170°; C3-N4-C5-C6 -157°; C5-C6-C7-C8 147°; C2-C3-O13-C14 107°", "relative_energy_ev": 0.004}
{"conformer": "3", "shape": "C1-C2-C3-N4 -129°; C2-C3-N4-C5 54°; C3-N4-C5-C6 156°; C5-C6-C7-C8 -48°; C2-C3-O13-C14 145°", "relative_energy_ev": 0.016}
{"conformer": "4", "shape": "C1-C2-C3-N4 127°; C2-C3-N4-C5 -175°; C3-N4-C5-C6 -157°; C5-C6-C7-C8 -38°; C2-C3-O13-C14 107°", "relative_energy_ev": 0.033}
{"conformer": "5", "shape": "C1-C2-C3-N4 14°; C2-C3-N4-C5 -171°; C3-N4-C5-C6 -154°; C5-C6-C7-C8 142°; C2-C3-O13-C14 -54°", "relative_energy_ev": 0.067}

**O=S(=O)(O)Cc1ccco1**

{"conformer": "1", "shape": "O1-S2-O4-H11 44°; O1-S2-C5-C6 -45°; S2-C5-C6-C7 117°", "relative_energy_ev": 0.000}
{"conformer": "2", "shape": "O1-S2-O4-H11 -147°; O1-S2-C5-C6 -60°; S2-C5-C6-C7 79°", "relative_energy_ev": 0.049}
{"conformer": "3", "shape": "O1-S2-O4-H11 10°; O1-S2-C5-C6 64°; S2-C5-C6-C7 78°", "relative_energy_ev": 0.067}
{"conformer": "4", "shape": "O1-S2-O4-H11 8°; O1-S2-C5-C6 -178°; S2-C5-C6-C7 87°", "relative_energy_ev": 0.072}